## Computed electron affinities of radicals (isolated molecules, 298.15 K, from a machine-learned potential, ±1.9 kJ/mol)

radical: anion, electron affinity (kJ/mol)
- N#C[CH]C(=O)C1CO1: N#C[CH-]C(=O)C1CO1, 303.8
- N#CCC(=O)[C]1CO1: N#CCC(=O)[C-]1CO1, 201.3